**Computed conformers (isolated molecules, atoms numbered as in the SMILES, hydrogens last, machine-learned potential, ±0.4 kJ/mol)**

**c1ccc(NCc2cnnnc2)cc1**

| conformer | shape | energy above the lowest (kJ/mol) |
| --- | --- | --- |
| 1 | C3-C4-N5-C6 17°; C4-N5-C6-C7 -82°; N5-C6-C7-C8 167° | 0.00 |
| 2 | C3-C4-N5-C6 168°; C4-N5-C6-C7 -64°; N5-C6-C7-C8 -11° | 2.16 |
| 3 | C3-C4-N5-C6 -162°; C4-N5-C6-C7 179°; N5-C6-C7-C8 -122° | 4.43 |

**CC[C@]12[C@H](CC[C@H](Br)C[C@H]1OC(F)(F)F)CC[C@@H]2NC**

| conformer | shape | energy above the lowest (kJ/mol) |
| --- | --- | --- |
| 1 | C1-C2-C3-C4 56°; C9-C10-O11-C12 -97°; C10-O11-C12-F13 61°; C17-C18-N19-C20 73°; hydrogen bond N19-H···O11 2.09 Å | 0.00 |
| 2 | C1-C2-C3-C4 175°; C9-C10-O11-C12 -82°; C10-O11-C12-F13 -63°; C17-C18-N19-C20 71° | 5.10 |
| 3 | C1-C2-C3-C4 -64°; C9-C10-O11-C12 -95°; C10-O11-C12-F13 62°; C17-C18-N19-C20 73°; hydrogen bond N19-H···O11 2.08 Å | 5.87 |
| 4 | C1-C2-C3-C4 68°; C9-C10-O11-C12 -82°; C10-O11-C12-F13 -167°; C17-C18-N19-C20 71°; hydrogen bond N19-H···O11 2.19 Å | 7.46 |

**CC[C@]12[C@H](CC[C@H](Br)C[C@@H]1OC(F)(F)F)CC[C@@H]2NC**

| conformer | shape | energy above the lowest (kJ/mol) |
| --- | --- | --- |
| 1 | C1-C2-C3-C4 180°; C9-C10-O11-C12 86°; C10-O11-C12-F13 -174°; C17-C18-N19-C20 63° | 0.00 |
| 2 | C1-C2-C3-C4 76°; C9-C10-O11-C12 95°; C10-O11-C12-F13 66°; C17-C18-N19-C20 62° | 3.79 |
| 3 | C1-C2-C3-C4 -64°; C9-C10-O11-C12 85°; C10-O11-C12-F13 -54°; C17-C18-N19-C20 63° | 6.65 |
| 4 | C1-C2-C3-C4 -76°; C9-C10-O11-C12 96°; C10-O11-C12-F13 176°; C17-C18-N19-C20 79° | 15.13 |
| 5 | C1-C2-C3-C4 66°; C9-C10-O11-C12 89°; C10-O11-C12-F13 68°; C17-C18-N19-C20 59° | 16.24 |

**CC[C@]12[C@H](CC[C@@H](Br)C[C@H]1OC(F)(F)F)CC[C@H]2NC**

| conformer | shape | energy above the lowest (kJ/mol) |
| --- | --- | --- |
| 1 | C1-C2-C3-C4 57°; C9-C10-O11-C12 -98°; C10-O11-C12-F13 54°; C17-C18-N19-C20 -67°; hydrogen bond N19-H···O11 2.19 Å | 0.00 |
| 2 | C1-C2-C3-C4 -54°; C9-C10-O11-C12 -97°; C10-O11-C12-F13 175°; C17-C18-N19-C20 -67°; hydrogen bond N19-H···O11 2.19 Å | 7.74 |
| 3 | C1-C2-C3-C4 55°; C9-C10-O11-C12 -94°; C10-O11-C12-F13 55°; C17-C18-N19-C20 -61° | 11.22 |

**CC(=S)OCS(C)(=O)=O**

| conformer | shape | energy above the lowest (kJ/mol) |
| --- | --- | --- |
| 1 | C1-C2-O4-C5 -180°; C2-O4-C5-S6 -104°; O4-C5-S6-C7 69° | 0.00 |
| 2 | C1-C2-O4-C5 179°; C2-O4-C5-S6 -173°; O4-C5-S6-C7 -59° | 1.17 |
| 3 | C1-C2-O4-C5 173°; C2-O4-C5-S6 -102°; O4-C5-S6-C7 -64° | 2.66 |
| 4 | C1-C2-O4-C5 175°; C2-O4-C5-S6 -86°; O4-C5-S6-C7 115° | 3.79 |
| 5 | C1-C2-O4-C5 -180°; C2-O4-C5-S6 -179°; O4-C5-S6-C7 -180° | 11.00 |

**COC(=O)NC(=S)NCl**

| conformer | shape | energy above the lowest (kJ/mol) |
| --- | --- | --- |
| 1 | C1-O2-C3-O4 0°; O2-C3-N5-C6 180°; C3-N5-C6-S7 -179°; N5-C6-N8-Cl9 -180°; hydrogen bond N8-H···O4 1.85 Å | 0.00 |
| 2 | C1-O2-C3-O4 0°; O2-C3-N5-C6 0°; C3-N5-C6-S7 -179°; N5-C6-N8-Cl9 -179° | 21.46 |
| 3 | C1-O2-C3-O4 0°; O2-C3-N5-C6 -178°; C3-N5-C6-S7 -3°; N5-C6-N8-Cl9 -31° | 27.89 |
| 4 | C1-O2-C3-O4 -1°; O2-C3-N5-C6 -172°; C3-N5-C6-S7 142°; N5-C6-N8-Cl9 -39° | 28.17 |